**Geometry and vibrations, computed (isolated molecules, Å, at the energy minimum)**

CN(C)COC(=O)NCF, C5H11FN2O2

Vibrational wavenumbers, cm⁻¹: 27, 51, 84, 99, 126, 190, 214, 234, 248, 317, 381, 425, 448, 518, 541, 599, 727, 797, 860, 913, 976, 1010, 1044, 1078, 1116, 1125, 1151, 1191, 1216, 1240, 1267, 1323, 1363, 1365, 1413, 1440, 1447, 1472, 1490, 1503, 1509, 1513, 1514, 1530, 1555, 1800, 2993, 2995, 3085, 3086, 3088, 3104, 3127, 3130, 3152, 3177, 3648
Zero-point energy: 110.1 kcal/mol
Entropy at 298.15 K (vibrations below 60 cm^-1 counted as 60): 441.5 J/(mol K)
Rotational constants (GHz): 3.204, 0.541, 0.529

21
C5H11FN2O2
C -0.5013 0.3079 -2.6227
N -0.2426 -0.9344 -1.9155
C -1.4680 -1.6391 -1.5808
C 0.6458 -0.7977 -0.8326
O 0.0431 0.0404 0.2148
C 0.8048 0.1928 1.3034
O 1.9054 -0.2781 1.4535
N 0.1366 0.9354 2.2480
C 0.8257 1.4446 3.3675
F 1.4560 2.6503 3.0758
H 0.4436 0.7882 -2.8698
H -1.1076 1.0091 -2.0379
H -1.0281 0.0866 -3.5492
H -2.0084 -1.8695 -2.4971
H -2.1250 -1.0536 -0.9276
H -1.2240 -2.5744 -1.0804
H 0.8660 -1.7641 -0.3868
H 1.5662 -0.3125 -1.1461
H -0.7096 1.3857 1.9479
H 0.1280 1.6453 4.1751
H 1.5936 0.7369 3.6607

CC(=O)Nc1c[nH]c(OC(C)=O)n1, C7H9N3O3

Vibrational wavenumbers, cm⁻¹: 38, 45, 53, 77, 102, 105, 108, 206, 266, 275, 338, 376, 395, 454, 494, 569, 582, 620, 631, 639, 668, 725, 748, 760, 807, 935, 972, 1001, 1022, 1042, 1059, 1070, 1073, 1114, 1236, 1263, 1275, 1309, 1370, 1409, 1414, 1479, 1479, 1486, 1497, 1530, 1544, 1606, 1640, 1748, 1805, 3057, 3070, 3136, 3145, 3157, 3188, 3328, 3655, 3659
Zero-point energy: 105.6 kcal/mol
Entropy at 298.15 K (vibrations below 60 cm^-1 counted as 60): 480.1 J/(mol K)
Rotational constants (GHz): 3.369, 0.325, 0.297

22
C7H9N3O3
C -3.3262 -3.2117 -0.6555
C -2.7277 -1.8291 -0.7154
O -3.3111 -0.8821 -1.2107
N -1.4745 -1.7166 -0.1928
C -0.7331 -0.5402 -0.1745
C -1.0429 0.7116 -0.6230
N 0.0832 1.4666 -0.3256
C 0.9602 0.6333 0.2631
O 2.2046 0.9659 0.7105
C 2.6796 2.2346 0.6160
C 4.0631 2.2989 1.1787
O 2.0633 3.1544 0.1468
N 0.5234 -0.5886 0.3803
H -2.8031 -3.8716 0.0332
H -3.2956 -3.6469 -1.6528
H -4.3674 -3.1246 -0.3590
H -1.0219 -2.5169 0.2109
H -1.9158 1.1117 -1.0960
H 0.2523 2.4432 -0.4882
H 4.4406 3.3102 1.0863
H 4.0435 1.9958 2.2232
H 4.7055 1.6023 0.6447